Relaxed molecules: computed positions (bohr); atoms in the order of the SMILES, hydrogens last

CC(=O)[C@H](N)CCl

Double bond: C2=O3

Angles: C1–C2–O3 122°, C1–C2–C4 118°, O3–C2–C4 120°, C2–C4–N5 114°, C2–C4–C6 112°, N5–C4–C6 110°, C4–C6–Cl7 111°

atom,x (bohr),y (bohr),z (bohr)
C1,-3.399,0.871,-1.039
C2,-0.879,-0.244,-1.753
O3,-0.623,-1.597,-3.576
C4,1.412,0.456,-0.118
N5,3.707,-0.873,-0.769
C6,0.865,0.171,2.681
Cl7,-0.006,-3.012,3.424
H8,-4.711,0.648,-2.598
H9,-4.134,-0.126,0.610
H10,-3.218,2.862,-0.541
H11,1.715,2.485,-0.424
H12,3.502,-2.717,-0.288
H13,3.901,-0.875,-2.672
H14,-0.685,1.365,3.292
H15,2.552,0.594,3.766

C#CCN(C)/C=C\[SiH3]

Double bond: C6=C7
Triple bond: C1#C2

Angles: C1–C2–C3 177°, C2–C3–N4 113°, C3–N4–C5 114°, C3–N4–C6 116°, C5–N4–C6 119°, N4–C6–C7 130°, C6–C7–Si8 135°

atom,x (bohr),y (bohr),z (bohr)
C1,-1.800,2.113,-5.709
C2,-1.593,2.872,-3.573
C3,-1.318,3.675,-0.924
N4,-0.537,1.647,0.753
C5,-2.373,-0.361,1.035
C6,1.995,1.046,0.705
C7,3.172,-1.139,1.305
Si8,2.109,-4.302,2.340
H9,-1.978,1.464,-7.599
H10,0.069,5.192,-0.807
H11,-3.112,4.430,-0.252
H12,-1.974,-1.428,2.745
H13,-2.390,-1.641,-0.586
H14,-4.242,0.475,1.240
H15,3.145,2.650,0.153
H16,5.212,-0.973,1.208
H17,0.331,-5.541,0.583
H18,0.889,-4.282,4.857
H19,4.392,-5.895,2.521

C[Si](C)(C)/C=C\C=C\c1cccs1

Double bonds: C5=C6, C7=C8
Aromatic bonds: C9:C10, C9:S13, C10:C11, C11:C12, C12:S13

Angles: C1–Si2–C3 109°, C1–Si2–C4 110°, C1–Si2–C5 111°, C3–Si2–C4 109°, C3–Si2–C5 107°, C4–Si2–C5 111°, Si2–C5–C6 127°, C5–C6–C7 125°, C6–C7–C8 123°, C7–C8–C9 126°, C8–C9–C10 127°, C8–C9–S13 123°, C10–C9–S13 110°, C9–C10–C11 113°, C10–C11–C12 112°, C11–C12–S13 112°, C9–S13–C12 92°

atom,x (bohr),y (bohr),z (bohr)
C1,-3.681,-3.645,0.608
Si2,-2.608,-1.907,3.493
C3,-4.730,-2.725,6.192
C4,0.703,-2.845,4.292
C5,-2.844,1.589,3.013
C6,-1.627,3.003,1.273
C7,0.123,2.036,-0.589
C8,1.300,3.514,-2.294
C9,3.066,2.660,-4.197
C10,4.293,4.132,-5.951
C11,5.910,2.730,-7.564
C12,5.892,0.208,-7.016
S13,3.915,-0.470,-4.542
H14,-3.657,-5.682,0.942
H15,-2.481,-3.263,-1.023
H16,-5.607,-3.108,0.106
H17,-4.158,-1.743,7.913
H18,-6.682,-2.201,5.786
H19,-4.688,-4.751,6.579
H20,0.803,-4.866,4.694
H21,1.365,-1.835,5.962
H22,2.020,-2.444,2.759
H23,-4.099,2.616,4.276
H24,-1.942,5.032,1.212
H25,0.490,0.019,-0.599
H26,0.931,5.531,-2.283
H27,4.028,6.152,-6.060
H28,7.032,3.546,-9.059
H29,6.931,-1.285,-7.928

C=C[C@H](Cl)O/C=C/CC(=O)O

Double bonds: C1=C2, C6=C7, C9=O10

Angles: C1–C2–C3 122°, C2–C3–Cl4 109°, C2–C3–O5 108°, Cl4–C3–O5 111°, C3–O5–C6 118°, O5–C6–C7 128°, C6–C7–C8 121°, C7–C8–C9 112°, C8–C9–O10 126°, C8–C9–O11 111°, O10–C9–O11 123°

atom,x (bohr),y (bohr),z (bohr)
C1,-3.920,-6.441,1.696
C2,-3.471,-4.194,2.728
C3,-1.593,-2.406,1.651
Cl4,1.019,-2.101,3.847
O5,-2.766,-0.088,1.287
C6,-1.566,1.654,-0.191
C7,0.715,1.480,-1.241
C8,1.730,3.590,-2.838
C9,4.034,4.786,-1.667
O10,4.245,6.973,-1.087
O11,5.901,3.083,-1.332
H12,-2.927,-7.056,0.019
H13,-5.284,-7.724,2.508
H14,-4.441,-3.555,4.409
H15,-0.762,-3.106,-0.096
H16,-2.757,3.295,-0.432
H17,1.937,-0.122,-0.917
H18,2.282,2.878,-4.694
H19,0.331,5.072,-3.099
H20,7.284,3.981,-0.549